Reaction energies, calculated (gas phase, 298.15 K, ±4 kJ/mol)

reaction: type | ΔH (kJ/mol)
CC(C)C1(S(N)(=O)=O)CCCC(N)C1 + C = CC + CCC1(S(N)(=O)=O)CCCC(N)C1: exchange of groups with methane | 3
CC(C)C1(S(N)(=O)=O)CCCC(N)C1 + ClCl = CC(C)C1(S(N)(=O)=O)CC(N)CC(Cl)C1 + Cl: chlorination of a saturated carbon | -126
CC(C)C1(S(N)(=O)=O)CCCC(N)C1 + ClCl = CC(CCl)C1(S(N)(=O)=O)CCCC(N)C1 + Cl: chlorination of a saturated carbon | -120
CC(C)C1(S(N)(=O)=O)CCCC(N)C1 + C = CC1(S(N)(=O)=O)CCCC(N)C1 + CCC: exchange of groups with methane | -4
CC(C)C12CCCC1(N(CN)c1cccc(Br)c1)CCOC2 + ClCl = CC(C)C12COCCC1(N(CN)c1cccc(Br)c1)CCC2Cl + Cl: chlorination of a saturated carbon | -126
CC(C)C12CCCC1(N(CN)c1cccc(Br)c1)CCOC2 + ClCl = CC(C)C12CCCC1(N(CN)c1cc(Cl)cc(Br)c1)CCOC2 + Cl: chlorination of the aromatic ring | -130
CC(C)C12CCCC1(N(CN)c1cccc(Br)c1)CCOC2 + O[N+](=O)[O-] = CC(C)C12CCCC1(N(CN)c1cc(Br)cc([N+](=O)[O-])c1)CCOC2 + O: nitration of the aromatic ring with nitric acid | -124
CC(C)C12CCCC1(N(CN)c1cccc(Br)c1)CCOC2 + ClCl = CC(C)C12CCCC1(N(CN)c1cc(Br)ccc1Cl)CCOC2 + Cl: chlorination of the aromatic ring | -116